Computed positions (Å) and forces (eV/Å, ±0.009), a distorted molecule. Atoms in the order of the SMILES, hydrogens last

# CC#C/C=N/C(=O)Cc1ccncc1

Energy above the relaxed shape: 0.32 eV

atom x y z Fx Fy Fz
C1 3.87 -2.46 -2.05 1.55 1.50 0.58
C2 2.55 -1.94 -1.90 -2.31 0.94 0.70
C3 1.42 -1.51 -1.67 1.82 -0.74 -0.67
C4 0.11 -0.97 -1.55 0.23 -0.73 1.14
N5 -0.67 -1.39 -0.62 0.42 -0.08 -0.43
C6 -1.94 -0.82 -0.60 -0.96 0.78 -1.43
O7 -2.65 -0.71 -1.60 0.66 -0.33 0.83
C8 -2.38 -0.31 0.73 -0.07 -0.77 1.59
C9 -1.50 0.84 1.21 -2.13 0.64 -1.64
C10 -0.37 0.65 1.92 1.09 -1.60 1.28
C11 0.42 1.71 2.29 -1.20 1.83 -0.83
N12 0.09 2.98 1.93 1.43 -0.81 0.72
C13 -0.99 3.16 1.19 -0.25 0.55 0.01
C14 -1.84 2.15 0.82 0.60 -1.56 0.34
H15 4.07 -3.26 -1.36 -0.01 -0.37 0.22
H16 4.65 -1.64 -1.84 -1.08 -1.05 -0.30
H17 4.03 -2.80 -3.05 0.17 -0.34 -0.72
H18 -0.16 -0.19 -2.22 -0.39 0.54 -0.52
H19 -2.31 -1.16 1.45 0.01 0.65 -0.53
H20 -3.44 -0.03 0.67 0.32 0.15 -0.08
H21 -0.12 -0.35 2.29 -0.03 0.37 -0.35
H22 1.30 1.57 2.87 0.62 0.04 0.40
H23 -1.24 4.16 0.90 0.12 0.30 0.05
H24 -2.70 2.35 0.22 -0.61 0.08 -0.36